Conformers of COC[C@@H](O)/C=C\C=O (calculated, isolated molecules, atoms numbered as in the SMILES, hydrogens last, ±0.004 eV)

{"conformer": "1", "shape": "C1-O2-C3-C4 -177°; O2-C3-C4-O5 56°; C3-C4-O5-H16 -46°; C3-C4-C6-C7 84°; C6-C7-C8-O9 -14°; hydrogen bond O5-H···O2 2.19 Å", "relative_energy_ev": 0.000}
{"conformer": "2", "shape": "C1-O2-C3-C4 84°; O2-C3-C4-O5 55°; C3-C4-O5-H16 -41°; C3-C4-C6-C7 83°; C6-C7-C8-O9 -12°; hydrogen bond O5-H···O2 2.23 Å", "relative_energy_ev": 0.005}
{"conformer": "3", "shape": "C1-O2-C3-C4 176°; O2-C3-C4-O5 -56°; C3-C4-O5-H16 41°; C3-C4-C6-C7 85°; C6-C7-C8-O9 -13°; hydrogen bond O5-H···O2 2.20 Å", "relative_energy_ev": 0.020}
{"conformer": "4", "shape": "C1-O2-C3-C4 178°; O2-C3-C4-O5 180°; C3-C4-O5-H16 -168°; C3-C4-C6-C7 178°; C6-C7-C8-O9 14°; hydrogen bond O5-H···O9 1.91 Å", "relative_energy_ev": 0.022}
{"conformer": "5", "shape": "C1-O2-C3-C4 -173°; O2-C3-C4-O5 57°; C3-C4-O5-H16 -47°; C3-C4-C6-C7 -114°; C6-C7-C8-O9 176°; hydrogen bond O5-H···O2 2.20 Å", "relative_energy_ev": 0.037}